Bond lengths and angles (computed, gas phase, atoms numbered as in the SMILES, hydrogens last)

**C#C[C@H]1CCC[C@@H](N)[C@@H]1N**

{"bond": "C1#C2", "length_angstrom": 1.206}
{"bond": "C2-C3", "length_angstrom": 1.462}
{"bond": "C3-C4", "length_angstrom": 1.532}
{"bond": "C4-C5", "length_angstrom": 1.522}
{"bond": "C5-C6", "length_angstrom": 1.522}
{"bond": "C6-C7", "length_angstrom": 1.522}
{"bond": "C7-N8", "length_angstrom": 1.456}
{"bond": "C7-C9", "length_angstrom": 1.525}
{"bond": "C9-N10", "length_angstrom": 1.459}
{"bond": "C9-C3", "length_angstrom": 1.542}
{"bond": "C1-H11", "length_angstrom": 1.062}
{"bond": "C3-H12", "length_angstrom": 1.097}
{"bond": "C4-H13", "length_angstrom": 1.093}
{"bond": "C4-H14", "length_angstrom": 1.090}
{"bond": "C5-H15", "length_angstrom": 1.094}
{"bond": "C5-H16", "length_angstrom": 1.090}
{"bond": "C6-H17", "length_angstrom": 1.093}
{"bond": "C6-H18", "length_angstrom": 1.092}
{"bond": "C7-H19", "length_angstrom": 1.104}
{"bond": "N8-H20", "length_angstrom": 1.012}
{"bond": "N8-H21", "length_angstrom": 1.011}
{"bond": "C9-H22", "length_angstrom": 1.094}
{"bond": "N10-H23", "length_angstrom": 1.012}
{"bond": "N10-H24", "length_angstrom": 1.014}

{"angle": "C1-C2-C3", "value_degrees": 178.1}
{"angle": "C2-C3-C4", "value_degrees": 111.3}
{"angle": "C2-C3-C9", "value_degrees": 110.3}
{"angle": "C4-C3-C9", "value_degrees": 111.5}
{"angle": "C3-C4-C5", "value_degrees": 110.5}
{"angle": "C4-C5-C6", "value_degrees": 110.5}
{"angle": "C5-C6-C7", "value_degrees": 112.0}
{"angle": "C6-C7-N8", "value_degrees": 109.5}
{"angle": "C6-C7-C9", "value_degrees": 111.3}
{"angle": "N8-C7-C9", "value_degrees": 108.4}
{"angle": "C7-C9-N10", "value_degrees": 108.9}
{"angle": "C7-C9-C3", "value_degrees": 110.5}
{"angle": "N10-C9-C3", "value_degrees": 113.8}

**C#C[C@H]1CCC[C@H](/N=C/c2ccco2)[C@H]1C(=O)O**

{"bond": "C1#C2", "length_angstrom": 1.206}
{"bond": "C2-C3", "length_angstrom": 1.463}
{"bond": "C3-C4", "length_angstrom": 1.534}
{"bond": "C4-C5", "length_angstrom": 1.524}
{"bond": "C5-C6", "length_angstrom": 1.525}
{"bond": "C6-C7", "length_angstrom": 1.529}
{"bond": "C7-N8", "length_angstrom": 1.453}
{"bond": "N8=C9", "length_angstrom": 1.272}
{"bond": "C9-C10", "length_angstrom": 1.446}
{"bond": "C10:C11", "length_angstrom": 1.364}
{"bond": "C11:C12", "length_angstrom": 1.426}
{"bond": "C12:C13", "length_angstrom": 1.357}
{"bond": "C13:O14", "length_angstrom": 1.355}
{"bond": "C7-C15", "length_angstrom": 1.544}
{"bond": "C15-C16", "length_angstrom": 1.509}
{"bond": "C16=O17", "length_angstrom": 1.204}
{"bond": "C16-O18", "length_angstrom": 1.350}
{"bond": "C15-C3", "length_angstrom": 1.542}
{"bond": "O14:C10", "length_angstrom": 1.358}
{"bond": "C1-H19", "length_angstrom": 1.061}
{"bond": "C3-H20", "length_angstrom": 1.093}
{"bond": "C4-H21", "length_angstrom": 1.089}
{"bond": "C4-H22", "length_angstrom": 1.090}
{"bond": "C5-H23", "length_angstrom": 1.090}
{"bond": "C5-H24", "length_angstrom": 1.091}
{"bond": "C6-H25", "length_angstrom": 1.091}
{"bond": "C6-H26", "length_angstrom": 1.091}
{"bond": "C7-H27", "length_angstrom": 1.099}
{"bond": "C9-H28", "length_angstrom": 1.096}
{"bond": "C11-H29", "length_angstrom": 1.076}
{"bond": "C12-H30", "length_angstrom": 1.075}
{"bond": "C13-H31", "length_angstrom": 1.074}
{"bond": "C15-H32", "length_angstrom": 1.089}
{"bond": "O18-H33", "length_angstrom": 0.966}

{"angle": "C1-C2-C3", "value_degrees": 178.3}
{"angle": "C2-C3-C4", "value_degrees": 111.9}
{"angle": "C2-C3-C15", "value_degrees": 110.3}
{"angle": "C4-C3-C15", "value_degrees": 113.1}
{"angle": "C3-C4-C5", "value_degrees": 110.5}
{"angle": "C4-C5-C6", "value_degrees": 111.0}
{"angle": "C5-C6-C7", "value_degrees": 111.9}
{"angle": "C6-C7-N8", "value_degrees": 109.5}
{"angle": "C6-C7-C15", "value_degrees": 111.6}
{"angle": "N8-C7-C15", "value_degrees": 107.1}
{"angle": "C7-N8-C9", "value_degrees": 116.8}
{"angle": "N8-C9-C10", "value_degrees": 122.8}
{"angle": "C9-C10-C11", "value_degrees": 130.5}
{"angle": "C9-C10-O14", "value_degrees": 119.3}

**C#C[C@H]1CCC[C@H](/N=C/c2ccco2)[C@@H]1C(=O)O**

{"bond": "C1#C2", "length_angstrom": 1.206}
{"bond": "C2-C3", "length_angstrom": 1.466}
{"bond": "C3-C4", "length_angstrom": 1.537}
{"bond": "C4-C5", "length_angstrom": 1.524}
{"bond": "C5-C6", "length_angstrom": 1.527}
{"bond": "C6-C7", "length_angstrom": 1.527}
{"bond": "C7-N8", "length_angstrom": 1.455}
{"bond": "N8=C9", "length_angstrom": 1.273}
{"bond": "C9-C10", "length_angstrom": 1.444}
{"bond": "C10:C11", "length_angstrom": 1.363}
{"bond": "C11:C12", "length_angstrom": 1.424}
{"bond": "C12:C13", "length_angstrom": 1.359}
{"bond": "C13:O14", "length_angstrom": 1.354}
{"bond": "C7-C15", "length_angstrom": 1.537}
{"bond": "C15-C16", "length_angstrom": 1.536}
{"bond": "C16=O17", "length_angstrom": 1.203}
{"bond": "C16-O18", "length_angstrom": 1.334}
{"bond": "C15-C3", "length_angstrom": 1.539}
{"bond": "O14:C10", "length_angstrom": 1.365}
{"bond": "C1-H19", "length_angstrom": 1.062}
{"bond": "C3-H20", "length_angstrom": 1.089}
{"bond": "C4-H21", "length_angstrom": 1.089}
{"bond": "C4-H22", "length_angstrom": 1.091}
{"bond": "C5-H23", "length_angstrom": 1.090}
{"bond": "C5-H24", "length_angstrom": 1.093}
{"bond": "C6-H25", "length_angstrom": 1.091}
{"bond": "C6-H26", "length_angstrom": 1.094}
{"bond": "C7-H27", "length_angstrom": 1.097}
{"bond": "C9-H28", "length_angstrom": 1.093}
{"bond": "C11-H29", "length_angstrom": 1.075}
{"bond": "C12-H30", "length_angstrom": 1.075}
{"bond": "C13-H31", "length_angstrom": 1.074}
{"bond": "C15-H32", "length_angstrom": 1.094}
{"bond": "O18-H33", "length_angstrom": 0.985}

{"angle": "C1-C2-C3", "value_degrees": 179.0}
{"angle": "C2-C3-C4", "value_degrees": 111.3}
{"angle": "C2-C3-C15", "value_degrees": 110.4}
{"angle": "C4-C3-C15", "value_degrees": 110.5}
{"angle": "C3-C4-C5", "value_degrees": 111.9}
{"angle": "C4-C5-C6", "value_degrees": 111.3}
{"angle": "C5-C6-C7", "value_degrees": 110.2}
{"angle": "C6-C7-N8", "value_degrees": 110.4}
{"angle": "C6-C7-C15", "value_degrees": 110.7}
{"angle": "N8-C7-C15", "value_degrees": 109.7}
{"angle": "C7-N8-C9", "value_degrees": 118.3}
{"angle": "N8-C9-C10", "value_degrees": 121.7}
{"angle": "C9-C10-C11", "value_degrees": 133.8}
{"angle": "C9-C10-O14", "value_degrees": 116.0}